# Computed tautomeric equilibria (isolated molecules, 298.15 K, ±0.5 kcal/mol)

| tautomer A | tautomer B | ΔH (A to B) (kcal/mol) | ΔG (A to B) (kcal/mol) | B at equilibrium (%) |
| --- | --- | --- | --- | --- |
| CSCCc1cccc(S)c1 | CSCC=C1CC=CC(=S)C1 | 27.5 | 27.9 | <1 |
| CSCCc1cccc(S)c1 | CSCCC1=CC(=S)C=CC1 | 20.7 | 21.2 | <1 |
| CSCCc1cccc(S)c1 | CSCC=C1C=CCC(=S)C1 | 28.5 | 28.7 | <1 |
| CSCCc1cccc(S)c1 | CSCC=C1C=CC=C(S)C1 | 26.9 | 26.6 | <1 |
| NC(=O)c1cnc(C=O)nc1 | N=C(O)c1cnc(C=O)nc1 | 11.4 | 11.8 | <1 |
| O=C(Cc1ncsn1)n1ncnn1 | O=C(C=C1N=CSN1)n1ncnn1 | 11.1 | 11.5 | <1 |
| O=C(Cc1ncsn1)n1ncnn1 | OC(=Cc1ncsn1)n1ncnn1 | 4.2 | 4.9 | <1 |
| CC(=O)CC(N)Cc1ccccc1 | C=C(O)CC(N)Cc1ccccc1 | 9.3 | 10.8 | <1 |
| CC(=O)CC(N)Cc1ccccc1 | CC(O)=CC(N)Cc1ccccc1 | 7.1 | 8.0 | <1 |